Conformers (computed, isolated molecules, atoms numbered as in the SMILES, hydrogens last, from a machine-learned potential, ±0.4 kJ/mol)

Cc1ccc(CB[SiH3])cc1:

conformer,shape,relative energy (kJ/mol)
1,C4-C5-C6-B7 83°; C5-C6-B7-Si8 88°,0.00
2,C4-C5-C6-B7 83°; C5-C6-B7-Si8 89°,0.02
3,C4-C5-C6-B7 -81°; C5-C6-B7-Si8 -86°,0.04
4,C4-C5-C6-B7 88°; C5-C6-B7-Si8 0°,11.01
5,C4-C5-C6-B7 89°; C5-C6-B7-Si8 180°,14.68

O=C(S)CCC(=O)c1ccc(F)cc1:

conformer,shape,relative energy (kJ/mol)
1,O1-C2-S3-H15 -3°; O1-C2-C4-C5 -24°; C2-C4-C5-C6 -68°; C4-C5-C6-O7 -4°; C5-C6-C8-C9 0°,0.00
2,O1-C2-S3-H15 0°; O1-C2-C4-C5 -1°; C2-C4-C5-C6 180°; C4-C5-C6-O7 0°; C5-C6-C8-C9 -180°,2.18
3,O1-C2-S3-H15 3°; O1-C2-C4-C5 16°; C2-C4-C5-C6 -175°; C4-C5-C6-O7 1°; C5-C6-C8-C9 -180°,2.40
4,O1-C2-S3-H15 0°; O1-C2-C4-C5 0°; C2-C4-C5-C6 69°; C4-C5-C6-O7 40°; C5-C6-C8-C9 24°,4.48